Calculated conformers (isolated molecules, atoms numbered as in the SMILES, hydrogens last, machine-learned potential, ±0.4 kJ/mol):

CO[C@H]1NC[C@H](P(C)C)[C@@H](C(N)=O)N1:

conformer: shape, relative energy (kJ/mol)
1: C1-O2-C3-N4 169°; C5-C6-P7-C8 47°; C6-C10-C11-N12 -107°; C10-C11-N12-H30 5°; O2 on C3 equatorial; P7 on C6 equatorial; C11 on C10 equatorial, 0.00
2: C1-O2-C3-N4 170°; C5-C6-P7-C8 55°; C6-C10-C11-N12 -118°; C10-C11-N12-H30 -9°; O2 on C3 equatorial; P7 on C6 equatorial; C11 on C10 equatorial, 0.33
3: C1-O2-C3-N4 157°; C5-C6-P7-C8 61°; C6-C10-C11-N12 -38°; C10-C11-N12-H30 -10°, 1.01
4: C1-O2-C3-N4 65°; C5-C6-P7-C8 -178°; C6-C10-C11-N12 166°; C10-C11-N12-H30 -175°, 2.03

CO[C@H]1NC[C@@H](P(C)C)[C@@H](C(N)=O)N1:

1: C1-O2-C3-N4 69°; C5-C6-P7-C8 -165°; C6-C10-C11-N12 137°; C10-C11-N12-H30 170°; O2 on C3 equatorial; P7 on C6 axial; C11 on C10 equatorial, 0.00
2: C1-O2-C3-N4 165°; C5-C6-P7-C8 -137°; C6-C10-C11-N12 146°; C10-C11-N12-H30 177°; O2 on C3 equatorial; P7 on C6 axial; C11 on C10 equatorial, 0.44
3: C1-O2-C3-N4 -57°; C5-C6-P7-C8 -42°; C6-C10-C11-N12 103°; C10-C11-N12-H30 -14°; O2 on C3 equatorial; P7 on C6 axial; C11 on C10 equatorial, 4.56
4: C1-O2-C3-N4 164°; C5-C6-P7-C8 -175°; C6-C10-C11-N12 -14°; C10-C11-N12-H30 -2°; O2 on C3 axial; P7 on C6 equatorial; C11 on C10 axial, 5.24
5: C1-O2-C3-N4 64°; C5-C6-P7-C8 -74°; C6-C10-C11-N12 -8°; C10-C11-N12-H30 -7°; O2 on C3 axial; P7 on C6 equatorial; C11 on C10 axial, 9.65

CO[C@H]1NC[C@@H]1/C(=N\C1CCCCC1)S(C)(=O)=O:

1: C1-O2-C3-N4 74°; C5-C6-C7-N8 93°; C7-N8-C9-C10 141°; C6-C7-S15-C16 170°; N8 on C9 equatorial, 0.00
2: C1-O2-C3-N4 178°; C5-C6-C7-N8 101°; C7-N8-C9-C10 -146°; C6-C7-S15-C16 167°; N8 on C9 equatorial, 0.46
3: C1-O2-C3-N4 70°; C5-C6-C7-N8 -56°; C7-N8-C9-C10 -113°; C6-C7-S15-C16 -177°; N8 on C9 equatorial, 10.63
4: C1-O2-C3-N4 70°; C5-C6-C7-N8 147°; C7-N8-C9-C10 -68°; C6-C7-S15-C16 -163°; N8 on C9 equatorial, 11.90

CO[C@H]1NC[C@]2(N)NCO[C@]12NC(=O)[C@@H]1CCOC1:

1: C1-O2-C3-N4 67°; C5-C6-N7-H27 -177°; O10-C11-N12-C13 62°; C11-N12-C13-O14 -4°; N12-C13-C15-C16 -105°; hydrogen bond N7-H···O14 2.14 Å; hydrogen bond N12-H···O2 2.01 Å, 0.00
2: C1-O2-C3-N4 76°; C5-C6-N7-H27 -91°; O10-C11-N12-C13 -78°; C11-N12-C13-O14 7°; N12-C13-C15-C16 -158°; hydrogen bond N12-H···N7 2.11 Å, 0.74
3: C1-O2-C3-N4 67°; C5-C6-N7-H27 -63°; O10-C11-N12-C13 57°; C11-N12-C13-O14 -4°; N12-C13-C15-C16 -133°; hydrogen bond N8-H···O14 2.12 Å, 1.10
4: C1-O2-C3-N4 68°; C5-C6-N7-H27 -61°; O10-C11-N12-C13 61°; C11-N12-C13-O14 -3°; N12-C13-C15-C16 -101°; hydrogen bond N7-H···O14 2.15 Å; hydrogen bond N12-H···O2 2.01 Å, 3.72
5: C1-O2-C3-N4 76°; C5-C6-N7-H27 -89°; O10-C11-N12-C13 -76°; C11-N12-C13-O14 4°; N12-C13-C15-C16 -56°; hydrogen bond N12-H···N7 2.11 Å, 9.74

CO[C@H]1NC[C@@]2(N)NCO[C@@]12NC(=O)[C@H]1CCOC1:

1: C1-O2-C3-N4 71°; C5-C6-N7-H27 57°; O10-C11-N12-C13 -61°; C11-N12-C13-O14 -19°; N12-C13-C15-C16 -73°; hydrogen bond N7-H···O14 2.16 Å; hydrogen bond N8-H···O14 2.24 Å; hydrogen bond N12-H···O18 2.10 Å, 0.00
2: C1-O2-C3-N4 -49°; C5-C6-N7-H27 -56°; O10-C11-N12-C13 -179°; C11-N12-C13-O14 0°; N12-C13-C15-C16 -75°; hydrogen bond N7-H···O14 2.08 Å; hydrogen bond N12-H···O18 2.09 Å, 6.98
3: C1-O2-C3-N4 67°; C5-C6-N7-H27 -160°; O10-C11-N12-C13 178°; C11-N12-C13-O14 -7°; N12-C13-C15-C16 -134°; hydrogen bond N4-H···O14 2.25 Å, 10.41
4: C1-O2-C3-N4 179°; C5-C6-N7-H27 52°; O10-C11-N12-C13 -61°; C11-N12-C13-O14 -9°; N12-C13-C15-C16 137°; hydrogen bond N7-H···O14 2.15 Å, 14.02
5: C1-O2-C3-N4 70°; C5-C6-N7-H27 -50°; O10-C11-N12-C13 -179°; C11-N12-C13-O14 7°; N12-C13-C15-C16 129°; hydrogen bond N7-H···O14 2.30 Å, 14.32

CO[C@H]1NC[C@]2(OC)[C@H]1CC[C@]2(C#N)P(C)C:

1: C1-O2-C3-N4 139°; C5-C6-O7-C8 -54°; C11-C12-P15-C16 168°, 0.00
2: C1-O2-C3-N4 67°; C5-C6-O7-C8 71°; C11-C12-P15-C16 157°, 2.37
3: C1-O2-C3-N4 73°; C5-C6-O7-C8 -69°; C11-C12-P15-C16 66°, 7.94
4: C1-O2-C3-N4 67°; C5-C6-O7-C8 71°; C11-C12-P15-C16 80°, 9.39
5: C1-O2-C3-N4 175°; C5-C6-O7-C8 -174°; C11-C12-P15-C16 68°, 14.28